## Geometry and vibrations of CC(=O)C(=O)CCC=O, C6H8O3 (calculated, gas phase, Å, at the energy minimum)

Harmonic vibrations (cm^-1): 16, 43, 99, 125, 141, 204, 249, 310, 329, 362, 528, 565, 607, 666, 692, 818, 879, 928, 940, 1024, 1037, 1068, 1106, 1204, 1246, 1286, 1376, 1396, 1409, 1420, 1446, 1457, 1468, 1473, 1764, 1770, 1780, 2948, 3046, 3056, 3062, 3087, 3124, 3129, 3174
Zero-point energy: 346 kJ/mol
Entropy at 298.15 K (vibrations below 60 cm^-1 counted as 60): 412.9 J/(mol K)
Rotational constants (GHz): 2.920, 1.022, 0.974

17
C6H8O3
C -0.788 -0.465 -0.860
C -0.049 -0.145 -2.142
C -0.317 0.405 0.276
H -0.469 -0.689 -2.991
H 2.014 -0.288 -2.948
H 1.121 0.600 2.706
O 0.232 1.473 0.120
C 1.411 -0.494 -2.048
H -0.667 -1.508 -0.573
O 1.922 -0.974 -1.065
C -0.615 -0.092 1.697
H -0.117 0.917 -2.388
C 0.038 0.656 2.817
H -0.270 0.229 3.765
O -1.360 -1.034 1.845
H -1.861 -0.300 -0.973
H -0.226 1.711 2.762